**Tautomers (computed, gas phase, 298.15 K, ±0.02 eV)**

tautomer A: tautomer B | ΔH (A to B) (eV) | ΔG (A to B) (eV) | B at equilibrium (%)
- OCCC(O)=CC(F)F: O=C(CCO)CC(F)F | -0.409 | -0.415 | >99
- OCC=C(O)CC(F)F: O=C(CCO)CC(F)F | -0.400 | -0.386 | >99
- OCC=C(O)Cc1ccccc1: O=C(CCO)Cc1ccccc1 | -0.433 | -0.436 | >99
- OCCC(O)=Cc1ccccc1: O=C(CCO)Cc1ccccc1 | -0.350 | -0.364 | >99
- OC(=CCc1ccccc1)c1ccco1: O=C(CCc1ccccc1)c1ccco1 | -0.443 | -0.432 | >99